## Calculated vibrations of COC(=O)[C@H]1[C@H]2C[C@@H](O)C[C@@H](NO)[C@]12C#N, C10H14N2O4 (gas phase, harmonic)

Harmonic vibrations (cm^-1): 52, 62, 71, 84, 88, 126, 142, 163, 185, 220, 225, 260, 285, 305, 329, 346, 363, 375, 401, 437, 480, 487, 564, 580, 623, 641, 688, 722, 784, 810, 842, 861, 898, 920, 935, 990, 995, 1039, 1067, 1076, 1082, 1091, 1113, 1139, 1149, 1170, 1186, 1211, 1222, 1263, 1275, 1281, 1299, 1308, 1322, 1356, 1368, 1375, 1406, 1424, 1435, 1475, 1481, 1488, 1493, 1497, 1504, 1510, 1797, 2278, 3026, 3036, 3049, 3069, 3069, 3093, 3096, 3126, 3156, 3186, 3188, 3482, 3816, 3828
Zero-point energy: 6.617 eV
Entropy at 298.15 K (vibrations below 60 cm^-1 counted as 60): 529.9 J/(mol K)
Rotational constants (GHz): 0.703, 0.447, 0.334